# Computed reaction enthalpies from bond strengths (isolated molecules, 298.15 K, bond dissociation enthalpies in kJ/mol, ±2 kJ/mol)

CCC1CCCCC1C#N + Cl -> CCC1CCCCC1(Cl)C#N + [H][H]; broken C-H in CCC1CCCCC1C#N 379.9, Cl-H in Cl 431.1; formed C-Cl in CCC1CCCCC1(Cl)C#N 303.5, H-H in [H][H] 435.4; ΔH 811.0 - 738.9 = 72.1 kJ/mol